Computed conformers (isolated molecules, atoms numbered as in the SMILES, hydrogens last, machine-learned potential, ±0.1 kcal/mol):

CC/C=C/C(=O)OC[N+](=O)[O-]

{"conformer": "1", "shape": "C1-C2-C3-C4 0°; C3-C4-C5-O6 0°; C4-C5-O7-C8 178°; C5-O7-C8-N9 -80°; O7-C8-N9-O10 -177°", "energy_above_the_lowest_kcal_per_mol": 0.00}
{"conformer": "2", "shape": "C1-C2-C3-C4 120°; C3-C4-C5-O6 -1°; C4-C5-O7-C8 -177°; C5-O7-C8-N9 80°; O7-C8-N9-O10 -3°", "energy_above_the_lowest_kcal_per_mol": 0.18}
{"conformer": "3", "shape": "C1-C2-C3-C4 -120°; C3-C4-C5-O6 -177°; C4-C5-O7-C8 -176°; C5-O7-C8-N9 80°; O7-C8-N9-O10 -2°", "energy_above_the_lowest_kcal_per_mol": 0.62}
{"conformer": "4", "shape": "C1-C2-C3-C4 119°; C3-C4-C5-O6 -177°; C4-C5-O7-C8 -177°; C5-O7-C8-N9 80°; O7-C8-N9-O10 178°", "energy_above_the_lowest_kcal_per_mol": 0.66}

CC/C=C\C(=O)OC[N+](=O)[O-]

{"conformer": "1", "shape": "C1-C2-C3-C4 93°; C3-C4-C5-O6 -5°; C4-C5-O7-C8 176°; C5-O7-C8-N9 -79°; O7-C8-N9-O10 2°", "energy_above_the_lowest_kcal_per_mol": 0.00}
{"conformer": "2", "shape": "C1-C2-C3-C4 -100°; C3-C4-C5-O6 -152°; C4-C5-O7-C8 -174°; C5-O7-C8-N9 81°; O7-C8-N9-O10 -3°", "energy_above_the_lowest_kcal_per_mol": 1.34}
{"conformer": "3", "shape": "C1-C2-C3-C4 101°; C3-C4-C5-O6 154°; C4-C5-O7-C8 175°; C5-O7-C8-N9 -81°; O7-C8-N9-O10 2°", "energy_above_the_lowest_kcal_per_mol": 1.35}
{"conformer": "4", "shape": "C1-C2-C3-C4 -133°; C3-C4-C5-O6 153°; C4-C5-O7-C8 175°; C5-O7-C8-N9 -81°; O7-C8-N9-O10 -178°", "energy_above_the_lowest_kcal_per_mol": 1.60}

NCc1cnccc1Cl

{"conformer": "1", "shape": "H10-N1-C2-C3 62°; N1-C2-C3-C4 105°", "energy_above_the_lowest_kcal_per_mol": 0.00}
{"conformer": "2", "shape": "H10-N1-C2-C3 74°; N1-C2-C3-C4 6°", "energy_above_the_lowest_kcal_per_mol": 0.87}
{"conformer": "3", "shape": "H10-N1-C2-C3 -178°; N1-C2-C3-C4 100°", "energy_above_the_lowest_kcal_per_mol": 1.00}
{"conformer": "4", "shape": "H10-N1-C2-C3 -61°; N1-C2-C3-C4 0°", "energy_above_the_lowest_kcal_per_mol": 1.09}